Conformers, calculated (gas phase, atoms numbered as in the SMILES, hydrogens last, from a machine-learned potential, ±0.4 kJ/mol):

**COCN(C=O)CCCO**

| conformer | shape | ΔE (kJ/mol) |
| --- | --- | --- |
| 1 | C1-O2-C3-N4 -178°; O2-C3-N4-C5 -96°; C3-N4-C5-O6 175°; C3-N4-C7-C8 -82°; N4-C7-C8-C9 -61°; hydrogen bond O10-H···O6 1.95 Å | 0.0 |
| 2 | C1-O2-C3-N4 68°; O2-C3-N4-C5 -104°; C3-N4-C5-O6 176°; C3-N4-C7-C8 108°; N4-C7-C8-C9 -55° | 9.0 |
| 3 | C1-O2-C3-N4 173°; O2-C3-N4-C5 95°; C3-N4-C5-O6 -175°; C3-N4-C7-C8 -111°; N4-C7-C8-C9 56° | 14.5 |
| 4 | C1-O2-C3-N4 -176°; O2-C3-N4-C5 -100°; C3-N4-C5-O6 175°; C3-N4-C7-C8 -95°; N4-C7-C8-C9 179° | 17.7 |
| 5 | C1-O2-C3-N4 175°; O2-C3-N4-C5 95°; C3-N4-C5-O6 -176°; C3-N4-C7-C8 -91°; N4-C7-C8-C9 -67° | 18.7 |

**COCN(C=O)CCCl**

| conformer | shape | ΔE (kJ/mol) |
| --- | --- | --- |
| 1 | C1-O2-C3-N4 69°; O2-C3-N4-C5 -106°; C3-N4-C5-O6 177°; C3-N4-C7-C8 109°; N4-C7-C8-Cl9 -64° | 0.0 |
| 2 | C1-O2-C3-N4 72°; O2-C3-N4-C5 -103°; C3-N4-C5-O6 0°; C3-N4-C7-C8 -76°; N4-C7-C8-Cl9 -65° | 2.6 |
| 3 | C1-O2-C3-N4 71°; O2-C3-N4-C5 -105°; C3-N4-C5-O6 174°; C3-N4-C7-C8 -93°; N4-C7-C8-Cl9 179° | 3.3 |
| 4 | C1-O2-C3-N4 -176°; O2-C3-N4-C5 -97°; C3-N4-C5-O6 175°; C3-N4-C7-C8 110°; N4-C7-C8-Cl9 -64° | 5.3 |
| 5 | C1-O2-C3-N4 -176°; O2-C3-N4-C5 -98°; C3-N4-C5-O6 173°; C3-N4-C7-C8 -92°; N4-C7-C8-Cl9 179° | 7.4 |

**COCN(C=O)CCO**

| conformer | shape | ΔE (kJ/mol) |
| --- | --- | --- |
| 1 | C1-O2-C3-N4 66°; O2-C3-N4-C5 -109°; C3-N4-C5-O6 174°; C3-N4-C7-C8 -89°; N4-C7-C8-O9 -52°; hydrogen bond O9-H···O6 2.09 Å | 0.0 |
| 2 | C1-O2-C3-N4 -70°; O2-C3-N4-C5 100°; C3-N4-C5-O6 -176°; C3-N4-C7-C8 80°; N4-C7-C8-O9 -76°; hydrogen bond O9-H···O2 1.91 Å | 0.1 |
| 3 | C1-O2-C3-N4 175°; O2-C3-N4-C5 89°; C3-N4-C5-O6 -175°; C3-N4-C7-C8 85°; N4-C7-C8-O9 -70°; hydrogen bond O9-H···O2 1.92 Å | 2.9 |
| 4 | C1-O2-C3-N4 -174°; O2-C3-N4-C5 92°; C3-N4-C5-O6 1°; C3-N4-C7-C8 76°; N4-C7-C8-O9 -70°; hydrogen bond O9-H···O2 1.87 Å | 6.6 |
| 5 | C1-O2-C3-N4 -70°; O2-C3-N4-C5 106°; C3-N4-C5-O6 -176°; C3-N4-C7-C8 92°; N4-C7-C8-O9 177° | 11.2 |

**COCN(C=O)COC(C)=O**

| conformer | shape | ΔE (kJ/mol) |
| --- | --- | --- |
| 1 | C1-O2-C3-N4 -168°; O2-C3-N4-C5 -83°; C3-N4-C5-O6 171°; C3-N4-C7-O8 -72°; N4-C7-O8-C9 88° | 0.0 |
| 2 | C1-O2-C3-N4 -71°; O2-C3-N4-C5 109°; C3-N4-C5-O6 -3°; C3-N4-C7-O8 -78°; N4-C7-O8-C9 176° | 2.0 |
| 3 | C1-O2-C3-N4 71°; O2-C3-N4-C5 -109°; C3-N4-C5-O6 2°; C3-N4-C7-O8 78°; N4-C7-O8-C9 -179° | 2.8 |
| 4 | C1-O2-C3-N4 69°; O2-C3-N4-C5 -112°; C3-N4-C5-O6 -178°; C3-N4-C7-O8 79°; N4-C7-O8-C9 -178° | 4.2 |
| 5 | C1-O2-C3-N4 65°; O2-C3-N4-C5 -107°; C3-N4-C5-O6 175°; C3-N4-C7-O8 -88°; N4-C7-O8-C9 175° | 4.8 |

**COCN(C=O)COC(F)(F)F**

| conformer | shape | ΔE (kJ/mol) |
| --- | --- | --- |
| 1 | C1-O2-C3-N4 72°; O2-C3-N4-C5 -109°; C3-N4-C5-O6 3°; C3-N4-C7-O8 80°; N4-C7-O8-C9 -167° | 0.0 |
| 2 | C1-O2-C3-N4 -70°; O2-C3-N4-C5 111°; C3-N4-C5-O6 179°; C3-N4-C7-O8 -79°; N4-C7-O8-C9 172° | 1.9 |
| 3 | C1-O2-C3-N4 69°; O2-C3-N4-C5 -107°; C3-N4-C5-O6 -3°; C3-N4-C7-O8 -88°; N4-C7-O8-C9 180° | 3.6 |
| 4 | C1-O2-C3-N4 177°; O2-C3-N4-C5 109°; C3-N4-C5-O6 0°; C3-N4-C7-O8 -80°; N4-C7-O8-C9 165° | 7.2 |

**COCN(C=O)CS**

| conformer | shape | ΔE (kJ/mol) |
| --- | --- | --- |
| 1 | C1-O2-C3-N4 -70°; O2-C3-N4-C5 122°; C3-N4-C5-O6 170°; C3-N4-C7-S8 -85°; N4-C7-S8-H17 -71° | 0.0 |
| 2 | C1-O2-C3-N4 71°; O2-C3-N4-C5 -103°; C3-N4-C5-O6 -3°; C3-N4-C7-S8 -85°; N4-C7-S8-H17 64° | 6.2 |
| 3 | C1-O2-C3-N4 -72°; O2-C3-N4-C5 113°; C3-N4-C5-O6 -2°; C3-N4-C7-S8 -71°; N4-C7-S8-H17 87° | 8.4 |
| 4 | C1-O2-C3-N4 65°; O2-C3-N4-C5 88°; C3-N4-C5-O6 173°; C3-N4-C7-S8 -90°; N4-C7-S8-H17 -69° | 8.9 |
| 5 | C1-O2-C3-N4 -173°; O2-C3-N4-C5 -111°; C3-N4-C5-O6 -179°; C3-N4-C7-S8 72°; N4-C7-S8-H17 -86° | 12.3 |